**Computed geometry (gas phase, Å, at the energy minimum)**

24
C6H9N5O3S
H 0.7254 -1.8900 -0.3697
N 0.4637 1.5738 2.7257
C 0.6153 0.9819 0.4333
H 0.2679 -3.7860 -1.9308
O -1.4356 0.9057 -1.0822
H -1.2771 2.3899 3.2344
C -0.0866 -2.8103 -2.2228
C -1.2037 -2.1840 -1.4419
H -1.9065 1.9188 0.6223
C -0.1009 1.5695 1.5176
H -1.8915 -1.5469 -1.9732
C 0.1943 -1.6716 -1.2866
N -1.2941 2.1478 1.3914
N 0.5115 -0.4053 -1.8979
O 0.5990 2.0382 -1.9438
N 2.3595 0.4296 1.8248
C 1.6718 1.0090 2.7969
H -0.0372 -2.5890 -3.2773
H 1.4726 -0.3019 -2.1972
S -0.0127 0.9711 -1.2312
H 2.1512 1.0110 3.7657
N 1.7846 0.4275 0.6062
H -1.6200 -2.7301 -0.6104
O -1.9508 2.5412 2.5469

Structure: O=S(=O)(NC1CC1)c1nncnc1NO